Electron affinities of radicals (computed, gas phase, 298.15 K, ±3 kJ/mol):

radical: anion; electron affinity (kJ/mol)
N#CN(C([O])=O)c1ccc(C(F)(F)F)cc1: N#CN(C(=O)[O-])c1ccc(C(F)(F)F)cc1; 475.6